**Conformers, computed (isolated molecules, atoms numbered as in the SMILES, hydrogens last, from a machine-learned potential, ±0.004 eV)**

**C=C(C)[C@@H]1N[C@@H]1C1CC1**

conformer: shape, relative energy (eV)
- 1: C1-C2-C4-N5 -14°; N5-C6-C7-C8 110°, 0.000
- 2: C1-C2-C4-N5 -21°; N5-C6-C7-C8 171°, 0.033
- 3: C1-C2-C4-N5 130°; N5-C6-C7-C8 -14°, 0.044
- 4: C1-C2-C4-N5 124°; N5-C6-C7-C8 107°, 0.069
- 5: C1-C2-C4-N5 -28°; N5-C6-C7-C8 -14°, 0.099

**C=C(C)[C@@H]1N[C@H]1C1CC1**

- 1: C1-C2-C4-N5 -8°; N5-C6-C7-C8 129°, 0.000
- 2: C1-C2-C4-N5 101°; N5-C6-C7-C8 -50°, 0.000
- 3: C1-C2-C4-N5 -7°; N5-C6-C7-C8 -101°, 0.006
- 4: C1-C2-C4-N5 112°; N5-C6-C7-C8 134°, 0.051
- 5: C1-C2-C4-N5 101°; N5-C6-C7-C8 -174°, 0.061

**O=C(CCc1ccccc1)Nc1ccccc1**

- 1: O1-C2-C3-C4 84°; C2-C3-C4-C5 63°; C3-C4-C5-C6 -95°; O1-C2-N11-C12 -11°; C2-N11-C12-C13 27°, 0.000
- 2: O1-C2-C3-C4 87°; C2-C3-C4-C5 62°; C3-C4-C5-C6 75°; O1-C2-N11-C12 -11°; C2-N11-C12-C13 -153°, 0.001
- 3: O1-C2-C3-C4 71°; C2-C3-C4-C5 62°; C3-C4-C5-C6 -87°; O1-C2-N11-C12 -6°; C2-N11-C12-C13 -171°, 0.011
- 4: O1-C2-C3-C4 1°; C2-C3-C4-C5 -180°; C3-C4-C5-C6 -90°; O1-C2-N11-C12 0°; C2-N11-C12-C13 0°, 0.082

**COC(=O)/C=C/C=N/OC(F)(F)F**

- 1: C1-O2-C3-O4 0°; O2-C3-C5-C6 -180°; C5-C6-C7-N8 -180°; C7-N8-O9-C10 -180°; N8-O9-C10-F11 61°, 0.000
- 2: C1-O2-C3-O4 0°; O2-C3-C5-C6 0°; C5-C6-C7-N8 -180°; C7-N8-O9-C10 -180°; N8-O9-C10-F11 -61°, 0.018
- 3: C1-O2-C3-O4 0°; O2-C3-C5-C6 -179°; C5-C6-C7-N8 0°; C7-N8-O9-C10 180°; N8-O9-C10-F11 61°, 0.113

**N[C@@H]1O[C@@H]1OC(F)(F)F**

- 1: H10-N1-C2-O3 44°; O3-C4-O5-C6 94°; C4-O5-C6-F7 -57°, 0.000
- 2: H10-N1-C2-O3 45°; O3-C4-O5-C6 177°; C4-O5-C6-F7 -62°, 0.044
- 3: H10-N1-C2-O3 67°; O3-C4-O5-C6 -178°; C4-O5-C6-F7 -61°, 0.149

**C=C(/C=C/[N+](=O)[O-])[S@@](C)=O**

- 1: C1-C2-C3-C4 -168°; C3-C4-N5-O6 2°; C1-C2-S8-C9 -107°, 0.000
- 2: C1-C2-C3-C4 38°; C3-C4-N5-O6 178°; C1-C2-S8-C9 -116°, 0.056
- 3: C1-C2-C3-C4 -30°; C3-C4-N5-O6 -180°; C1-C2-S8-C9 -111°, 0.101
- 4: C1-C2-C3-C4 -38°; C3-C4-N5-O6 1°; C1-C2-S8-C9 115°, 0.115
- 5: C1-C2-C3-C4 26°; C3-C4-N5-O6 3°; C1-C2-S8-C9 104°, 0.155